**Conformers, calculated (gas phase, atoms numbered as in the SMILES, hydrogens last, ±0.4 kJ/mol)**

NC[C@@H]1CCCOC[C@H](/C=N\O)C1

conformer: shape | ΔE (kJ/mol)
- 1: H14-N1-C2-C3 -58°; N1-C2-C3-C4 -164°; C8-C9-C10-N11 156°; C10-N11-O12-H29 -177° | 0.00
- 2: H14-N1-C2-C3 -64°; N1-C2-C3-C4 -57°; C8-C9-C10-N11 82°; C10-N11-O12-H29 178° | 0.10
- 3: H14-N1-C2-C3 -171°; N1-C2-C3-C4 66°; C8-C9-C10-N11 83°; C10-N11-O12-H29 178° | 0.91
- 4: H14-N1-C2-C3 -173°; N1-C2-C3-C4 -170°; C8-C9-C10-N11 -63°; C10-N11-O12-H29 -180° | 1.00
- 5: H14-N1-C2-C3 -71°; N1-C2-C3-C4 65°; C8-C9-C10-N11 85°; C10-N11-O12-H29 178° | 3.55

C[C@@H](OCN(C)[C@]1(C(C)(C)C)C[C@@H]2CC[C@@H](Cl)C[C@@]21S)B(O)O

- 1: C1-C2-O3-C4 -75°; C2-O3-C4-N5 -172°; O3-C4-N5-C6 70°; C4-N5-C7-C8 -77°; N5-C7-C8-C9 -61°; hydrogen bond O23-H···O3 2.07 Å | 0.00
- 2: C1-C2-O3-C4 -174°; C2-O3-C4-N5 165°; O3-C4-N5-C6 -74°; C4-N5-C7-C8 -86°; N5-C7-C8-C9 59° | 17.59
- 3: C1-C2-O3-C4 -77°; C2-O3-C4-N5 -174°; O3-C4-N5-C6 68°; C4-N5-C7-C8 -78°; N5-C7-C8-C9 -60° | 23.23

C[C@@H](OCN(C)[C@]1(C(C)(C)C)C[C@@H]2CC[C@H](Cl)C[C@@]21S)B(O)O

- 1: C1-C2-O3-C4 -82°; C2-O3-C4-N5 170°; O3-C4-N5-C6 -76°; C4-N5-C7-C8 -88°; N5-C7-C8-C9 -57°; C12 on C13 axial; Cl17 on C16 equatorial; S20 on C19 axial; C7 on C19 axial; hydrogen bond O22-H···O3 2.11 Å | 0.00
- 2: C1-C2-O3-C4 -82°; C2-O3-C4-N5 169°; O3-C4-N5-C6 -76°; C4-N5-C7-C8 112°; N5-C7-C8-C9 58°; hydrogen bond O23-H···O3 2.29 Å | 15.90
- 3: C1-C2-O3-C4 -147°; C2-O3-C4-N5 -173°; O3-C4-N5-C6 64°; C4-N5-C7-C8 91°; N5-C7-C8-C9 55° | 37.65
- 4: C1-C2-O3-C4 64°; C2-O3-C4-N5 -178°; O3-C4-N5-C6 69°; C4-N5-C7-C8 98°; N5-C7-C8-C9 -62° | 37.69
- 5: C1-C2-O3-C4 -167°; C2-O3-C4-N5 -169°; O3-C4-N5-C6 60°; C4-N5-C7-C8 88°; N5-C7-C8-C9 -63° | 43.82